Calculated electron affinities of radicals (gas phase, 298.15 K, ±2 kJ/mol):

radical: anion | electron affinity (kJ/mol)
[CH2]S(=O)(=O)c1cc(F)on1: [CH2-]S(=O)(=O)c1cc(F)on1 | 275